Conformers, calculated (isolated molecules, atoms numbered as in the SMILES, hydrogens last, ±0.4 kJ/mol):

BrCBCc1ccccc1

conformer: shape | ΔE (kJ/mol)
1: Br1-C2-B3-C4 -95°; C2-B3-C4-C5 7°; B3-C4-C5-C6 -80° | 0.0
2: Br1-C2-B3-C4 96°; C2-B3-C4-C5 93°; B3-C4-C5-C6 85° | 2.8
3: Br1-C2-B3-C4 -96°; C2-B3-C4-C5 -93°; B3-C4-C5-C6 95° | 2.8
4: Br1-C2-B3-C4 -14°; C2-B3-C4-C5 -92°; B3-C4-C5-C6 91° | 8.4

BrCBOc1ccccc1

1: Br1-C2-B3-O4 -101°; C2-B3-O4-C5 172°; B3-O4-C5-C6 133° | 0.0
2: Br1-C2-B3-O4 -99°; C2-B3-O4-C5 0°; B3-O4-C5-C6 -98° | 2.8
3: Br1-C2-B3-O4 -104°; C2-B3-O4-C5 0°; B3-O4-C5-C6 -112° | 2.8
4: Br1-C2-B3-O4 -1°; C2-B3-O4-C5 180°; B3-O4-C5-C6 -48° | 6.0

C#CBC

conformer: shape; ΔE (kJ/mol)
1: differs in other angles; 0.0
2: differs in other angles; 1.1

C#CBCC(N)=O

conformer: shape | ΔE (kJ/mol)
1: C2-B3-C4-C5 35°; B3-C4-C5-N6 -64°; C4-C5-N6-H12 170° | 0.0
2: C2-B3-C4-C5 165°; B3-C4-C5-N6 -109°; C4-C5-N6-H12 -176° | 1.7
3: C2-B3-C4-C5 -153°; B3-C4-C5-N6 -75°; C4-C5-N6-H12 169° | 2.6
4: C2-B3-C4-C5 122°; B3-C4-C5-N6 -82°; C4-C5-N6-H12 -15° | 3.7

C#CBCC1CCC1

1: C2-B3-C4-C5 8°; B3-C4-C5-C6 70° | 0.0
2: C2-B3-C4-C5 170°; B3-C4-C5-C6 -70° | 2.4
3: C2-B3-C4-C5 0°; B3-C4-C5-C6 54° | 5.9
4: C2-B3-C4-C5 -180°; B3-C4-C5-C6 51° | 9.7
5: C2-B3-C4-C5 -119°; B3-C4-C5-C6 175° | 11.8

C#CBCCC#N

1: C2-B3-C4-C5 -1°; B3-C4-C5-C6 179° | 0.0
2: C2-B3-C4-C5 -9°; B3-C4-C5-C6 -68° | 1.3
3: C2-B3-C4-C5 180°; B3-C4-C5-C6 -180° | 4.0
4: C2-B3-C4-C5 178°; B3-C4-C5-C6 -63° | 4.2